## Calculated reaction energies (isolated molecules, 298.15 K, machine-learned potential, ±0.6 kcal/mol)

reaction                                                            type                                           ΔH (kcal/mol)
CC(C)(C)C=CCC1CO1 + hydrogen bromide (Br) -> CC(C)(C)C(Br)CCC1CO1   addition of hydrogen bromide to the C=C bond   -16.6
CC(C)(C)C=CCC1CO1 + water (O) -> CC(C)(C)CC(O)CC1CO1                addition of water to the C=C bond              -9.3
CC(C)(C)C=CCC1CO1 + water (O) -> CC(C)(C)C=CCC(O)CO                 opening of the epoxide with water              -23.8
CC(C)(C)C=CCC1CO1 + hydrogen chloride (Cl) -> CC(C)(C)C(Cl)CCC1CO1  addition of hydrogen chloride to the C=C bond  -15.1